# Tautomers (computed, isolated molecules, 298.15 K, ±0.02 eV)

tautomer A: tautomer B, ΔH (A to B) (eV), ΔG (A to B) (eV), B at equilibrium (%)
O=C1CC(c2ccccc2)=NN1: Oc1cc(-c2ccccc2)n[nH]1, 0.168, 0.174, <1
OC1=NN=C(c2ccccc2)C1: Oc1cc(-c2ccccc2)n[nH]1, -0.440, -0.449, >99
Oc1cc(-c2ccccc2)[nH]n1: Oc1cc(-c2ccccc2)n[nH]1, 0.141, 0.135, <1
O=c1cc(-c2ccccc2)[nH][nH]1: Oc1cc(-c2ccccc2)n[nH]1, -0.109, -0.125, >99
O=C1CC(Br)=NN1: Oc1cc(Br)[nH]n1, -0.006, 0.014, 37
O=c1cc(Br)[nH][nH]1: Oc1cc(Br)[nH]n1, -0.279, -0.289, >99
OC1=NN=C(Br)C1: Oc1cc(Br)[nH]n1, -0.582, -0.583, >99
Oc1cc(Br)n[nH]1: Oc1cc(Br)[nH]n1, -0.118, -0.109, 99
O=c1cc(C(F)(F)F)[nH][nH]1: Oc1cc(C(F)(F)F)[nH]n1, -0.354, -0.360, >99
Oc1cc(C(F)(F)F)n[nH]1: Oc1cc(C(F)(F)F)[nH]n1, -0.102, -0.094, 97
O=C1CC(C(F)(F)F)=NN1: Oc1cc(C(F)(F)F)[nH]n1, -0.066, -0.047, 86
OC1=NN=C(C(F)(F)F)C1: Oc1cc(C(F)(F)F)[nH]n1, -0.675, -0.671, >99